Calculated conformers (gas phase, atoms numbered as in the SMILES, hydrogens last, from a machine-learned potential, ±0.4 kJ/mol)

CC(=O)NC[C@H](CN)CC#N

| conformer | shape | energy above the lowest (kJ/mol) |
| --- | --- | --- |
| 1 | C1-C2-N4-C5 179°; C2-N4-C5-C6 97°; N4-C5-C6-C7 -63°; C5-C6-C7-N8 -61°; C6-C7-N8-H21 87°; hydrogen bond N8-H···O3 2.14 Å | 0.00 |
| 2 | C1-C2-N4-C5 -176°; C2-N4-C5-C6 -95°; N4-C5-C6-C7 69°; C5-C6-C7-N8 59°; C6-C7-N8-H21 157°; hydrogen bond N8-H···O3 2.18 Å | 0.30 |
| 3 | C1-C2-N4-C5 174°; C2-N4-C5-C6 -77°; N4-C5-C6-C7 -49°; C5-C6-C7-N8 -38°; C6-C7-N8-H21 175° | 8.10 |
| 4 | C1-C2-N4-C5 -177°; C2-N4-C5-C6 -161°; N4-C5-C6-C7 -61°; C5-C6-C7-N8 74°; C6-C7-N8-H21 71°; hydrogen bond N4-H···N8 2.07 Å | 9.24 |
| 5 | C1-C2-N4-C5 178°; C2-N4-C5-C6 77°; N4-C5-C6-C7 -179°; C5-C6-C7-N8 -178°; C6-C7-N8-H21 89° | 10.84 |

CC(=O)NC[C@H](CN)OC(F)(F)F

| conformer | shape | energy above the lowest (kJ/mol) |
| --- | --- | --- |
| 1 | C1-C2-N4-C5 178°; C2-N4-C5-C6 -94°; N4-C5-C6-C7 64°; C5-C6-C7-N8 61°; C6-C7-N8-H23 154°; hydrogen bond N8-H···O3 2.15 Å | 0.00 |
| 2 | C1-C2-N4-C5 176°; C2-N4-C5-C6 -96°; N4-C5-C6-C7 63°; C5-C6-C7-N8 61°; C6-C7-N8-H23 155°; hydrogen bond N8-H···O3 2.13 Å | 2.08 |
| 3 | C1-C2-N4-C5 -173°; C2-N4-C5-C6 71°; N4-C5-C6-C7 -176°; C5-C6-C7-N8 -58°; C6-C7-N8-H23 -69° | 5.14 |
| 4 | C1-C2-N4-C5 -179°; C2-N4-C5-C6 -98°; N4-C5-C6-C7 61°; C5-C6-C7-N8 61°; C6-C7-N8-H23 -68°; hydrogen bond N8-H···O3 2.19 Å | 6.16 |
| 5 | C1-C2-N4-C5 177°; C2-N4-C5-C6 -95°; N4-C5-C6-C7 60°; C5-C6-C7-N8 174°; C6-C7-N8-H23 -174° | 9.47 |

CC(=O)NC[C@H](CN)S(C)(=O)=O

| conformer | shape | energy above the lowest (kJ/mol) |
| --- | --- | --- |
| 1 | C1-C2-N4-C5 176°; C2-N4-C5-C6 -99°; N4-C5-C6-C7 55°; C5-C6-C7-N8 63°; C6-C7-N8-H22 -79°; hydrogen bond N8-H···O3 2.08 Å | 0.00 |
| 2 | C1-C2-N4-C5 175°; C2-N4-C5-C6 -76°; N4-C5-C6-C7 -49°; C5-C6-C7-N8 -41°; C6-C7-N8-H22 -63° | 5.17 |
| 3 | C1-C2-N4-C5 179°; C2-N4-C5-C6 -105°; N4-C5-C6-C7 50°; C5-C6-C7-N8 160°; C6-C7-N8-H22 -73°; hydrogen bond N4-H···O11 2.30 Å | 7.39 |
| 4 | C1-C2-N4-C5 -175°; C2-N4-C5-C6 -94°; N4-C5-C6-C7 68°; C5-C6-C7-N8 61°; C6-C7-N8-H22 155°; hydrogen bond N8-H···O3 2.22 Å | 7.57 |
| 5 | C1-C2-N4-C5 176°; C2-N4-C5-C6 97°; N4-C5-C6-C7 -69°; C5-C6-C7-N8 -56°; C6-C7-N8-H22 -46°; hydrogen bond N8-H···O12 2.29 Å; hydrogen bond N8-H···O3 2.19 Å | 12.24 |